# Geometry and vibrations (computed, gas phase, Å, at the energy minimum)

## COC[C@@H](F)OC(C)=O, C5H9FO3

Harmonic vibrations (cm^-1): 53, 66, 86, 94, 103, 148, 232, 248, 313, 356, 429, 546, 554, 616, 685, 906, 923, 1007, 1028, 1073, 1101, 1136, 1153, 1186, 1198, 1244, 1257, 1274, 1350, 1406, 1416, 1458, 1480, 1487, 1487, 1502, 1507, 1521, 1832, 2996, 3002, 3044, 3058, 3068, 3135, 3143, 3150, 3186
Zero-point energy: 3.921 eV
Entropy at 298.15 K (vibrations below 60 cm^-1 counted as 60): 426.8 J/(mol K)
Rotational constants (GHz): 4.197, 0.728, 0.684

18
COC[C@@H](F)OC(C)=O
H 1.015 -2.968 -2.109
O 0.598 -2.299 -0.195
C 0.151 -1.030 -0.584
C -0.324 2.033 1.211
H 0.137 -0.402 1.499
C -0.894 3.315 0.692
O -0.109 1.161 0.180
H -1.053 3.999 1.517
O -0.088 1.770 2.355
F 1.832 0.113 0.599
H -0.932 -1.023 -0.749
C 0.430 -3.244 -1.227
H 0.779 -4.199 -0.848
H -0.622 -3.332 -1.514
H -1.834 3.113 0.183
H 0.647 -0.692 -1.501
C 0.478 -0.065 0.524
H -0.211 3.748 -0.035

## COC[C@@H](OC(C)=O)C(F)(F)F, C6H9F3O3

Harmonic vibrations (cm^-1): 47, 58, 61, 79, 97, 131, 140, 186, 211, 274, 290, 327, 350, 453, 464, 494, 572, 580, 601, 643, 716, 877, 900, 963, 972, 1030, 1072, 1114, 1131, 1149, 1189, 1199, 1229, 1238, 1269, 1315, 1332, 1360, 1401, 1415, 1439, 1480, 1481, 1487, 1500, 1504, 1520, 1814, 3012, 3024, 3069, 3086, 3110, 3125, 3144, 3148, 3186
Zero-point energy: 4.281 eV
Entropy at 298.15 K (vibrations below 60 cm^-1 counted as 60): 478.4 J/(mol K)
Rotational constants (GHz): 1.111, 0.749, 0.548

21
COC[C@@H](OC(C)=O)C(F)(F)F
H -2.106 -2.464 0.982
H -0.311 -0.586 -3.737
H -1.297 0.645 -2.908
H 1.102 -0.566 0.523
F 1.126 2.664 1.012
C 0.187 -0.269 -1.702
H -0.363 -2.205 0.825
C -0.298 0.231 -3.026
O -1.582 -0.518 0.938
C -0.638 0.417 1.386
H -1.107 1.396 1.311
O 0.259 0.755 -0.813
C 1.631 1.430 0.978
C -1.274 -1.849 1.310
H -1.169 -1.931 2.396
F 2.049 1.129 2.213
H 0.353 1.030 -3.375
O 0.483 -1.402 -1.437
H -0.359 0.234 2.428
F 2.698 1.452 0.181
C 0.614 0.407 0.516

## COC[C@@H](OC(C)=O)Oc1ccccc1, C11H14O4

Harmonic vibrations (cm^-1): 32, 51, 55, 69, 87, 98, 110, 135, 199, 214, 237, 262, 308, 334, 420, 435, 456, 502, 522, 588, 598, 617, 631, 651, 705, 766, 833, 842, 877, 913, 962, 969, 983, 1000, 1016, 1034, 1047, 1072, 1077, 1106, 1142, 1143, 1171, 1182, 1190, 1202, 1240, 1255, 1295, 1317, 1328, 1361, 1366, 1390, 1417, 1452, 1479, 1480, 1487, 1493, 1496, 1505, 1522, 1535, 1641, 1652, 1795, 3009, 3023, 3067, 3081, 3106, 3124, 3143, 3146, 3184, 3185, 3192, 3205, 3212, 3216
Zero-point energy: 6.462 eV
Entropy at 298.15 K (vibrations below 60 cm^-1 counted as 60): 518.5 J/(mol K)
Rotational constants (GHz): 1.029, 0.367, 0.311

29
COC[C@@H](OC(C)=O)Oc1ccccc1
O -1.624 1.331 1.268
H 0.462 1.910 2.663
H -2.588 1.761 -1.668
H 2.182 1.988 -0.637
H 0.344 0.278 1.100
C 0.555 -1.543 -0.728
O 1.408 2.805 1.036
H 1.053 3.565 2.870
H -1.147 -1.029 0.504
O 1.265 -0.371 -0.625
C 1.849 1.665 0.347
H 2.098 -2.309 -1.986
C -1.282 -3.018 -0.278
C 1.276 2.598 2.431
H 0.993 -4.512 -2.284
H 2.682 1.180 0.866
C -1.434 1.608 0.111
C -0.667 -1.779 -0.107
H -3.305 2.547 -0.234
C -2.387 2.348 -0.775
H -2.231 -3.201 0.206
O -0.319 1.275 -0.571
H -1.926 3.283 -1.089
C 0.524 -3.752 -1.676
H 2.210 2.217 2.854
H -1.184 -4.962 -1.182
C 1.150 -2.525 -1.515
C 0.739 0.648 0.156
C -0.697 -4.006 -1.057